## Conformers of C=C[C@@H](OC/C=C\c1ccncc1)C(C)(C)C, calculated (isolated molecules, atoms numbered as in the SMILES, hydrogens last, ±0.4 kJ/mol)

| conformer | shape | ΔE (kJ/mol) |
| --- | --- | --- |
| 1 | C1-C2-C3-O4 120°; C2-C3-O4-C5 -75°; C3-O4-C5-C6 -79°; O4-C5-C6-C7 112°; C6-C7-C8-C9 49° | 0.00 |
| 2 | C1-C2-C3-O4 116°; C2-C3-O4-C5 -72°; C3-O4-C5-C6 -74°; O4-C5-C6-C7 124°; C6-C7-C8-C9 -137° | 0.29 |
| 3 | C1-C2-C3-O4 122°; C2-C3-O4-C5 -66°; C3-O4-C5-C6 -175°; O4-C5-C6-C7 97°; C6-C7-C8-C9 143° | 1.64 |
| 4 | C1-C2-C3-O4 118°; C2-C3-O4-C5 -68°; C3-O4-C5-C6 -172°; O4-C5-C6-C7 -95°; C6-C7-C8-C9 -143° | 2.07 |
| 5 | C1-C2-C3-O4 121°; C2-C3-O4-C5 -70°; C3-O4-C5-C6 -178°; O4-C5-C6-C7 -149°; C6-C7-C8-C9 147° | 3.94 |